## Conformers, calculated (gas phase, atoms numbered as in the SMILES, hydrogens last, ±0.004 eV)

### C#C[C@H]1COC[C@@H]1S(=O)(=O)N(C(=O)O)[C@H]1CCCC[C@H](C)CC1

| conformer | shape | energy above the lowest (eV) |
| --- | --- | --- |
| 1 | C6-C7-S8-O9 -58°; C7-S8-N11-C12 77°; S8-N11-C12-O13 160°; N11-C12-O14-H31 177°; S8-N11-C15-C16 139° | 0.000 |
| 2 | C6-C7-S8-O9 62°; C7-S8-N11-C12 -65°; S8-N11-C12-O13 14°; N11-C12-O14-H31 -179°; S8-N11-C15-C16 -64° | 0.005 |
| 3 | C6-C7-S8-O9 175°; C7-S8-N11-C12 68°; S8-N11-C12-O13 -16°; N11-C12-O14-H31 178°; S8-N11-C15-C16 135° | 0.027 |
| 4 | C6-C7-S8-O9 170°; C7-S8-N11-C12 76°; S8-N11-C12-O13 162°; N11-C12-O14-H31 177°; S8-N11-C15-C16 137° | 0.033 |
| 5 | C6-C7-S8-O9 63°; C7-S8-N11-C12 -70°; S8-N11-C12-O13 -165°; N11-C12-O14-H31 -179°; S8-N11-C15-C16 -64° | 0.040 |

### C[S@](=O)c1ncccc1-c1ccc(F)cc1

| conformer | shape | energy above the lowest (eV) |
| --- | --- | --- |
| 1 | C1-S2-C4-N5 22°; C8-C9-C10-C11 -51° | 0.000 |
| 2 | C1-S2-C4-N5 -105°; C8-C9-C10-C11 62° | 0.080 |

### CN(C)CC#C[S@](C)=O

| conformer | shape | energy above the lowest (eV) |
| --- | --- | --- |
| 1 | C1-N2-C4-C5 62° | 0.000 |
| 2 | C1-N2-C4-C5 -62° | 0.008 |
| 3 | C1-N2-C4-C5 63° | 0.021 |
| 4 | C1-N2-C4-C5 65° | 0.039 |
| 5 | C1-N2-C4-C5 -64° | 0.048 |

### cyclobutylcyclobutane (C1CC(C2CCC2)C1)

| conformer | shape | energy above the lowest (eV) |
| --- | --- | --- |
| 1 | C2-C3-C4-C5 74° | 0.000 |
| 2 | C2-C3-C4-C5 54° | 0.012 |
| 3 | C2-C3-C4-C5 78° | 0.020 |
| 4 | C2-C3-C4-C5 -82° | 0.035 |
| 5 | C2-C3-C4-C5 -40° | 0.046 |

### C#CCCC(=O)C(=O)COC(C)=O

| conformer | shape | energy above the lowest (eV) |
| --- | --- | --- |
| 1 | C2-C3-C4-C5 179°; C3-C4-C5-O6 -2°; C4-C5-C7-O8 -8°; C5-C7-C9-O10 -177°; C7-C9-O10-C11 72° | 0.000 |
| 2 | C2-C3-C4-C5 71°; C3-C4-C5-O6 12°; C4-C5-C7-O8 5°; C5-C7-C9-O10 178°; C7-C9-O10-C11 -73° | 0.015 |
| 3 | C2-C3-C4-C5 -71°; C3-C4-C5-O6 -12°; C4-C5-C7-O8 -7°; C5-C7-C9-O10 -178°; C7-C9-O10-C11 72° | 0.015 |
| 4 | C2-C3-C4-C5 -58°; C3-C4-C5-O6 118°; C4-C5-C7-O8 -26°; C5-C7-C9-O10 -177°; C7-C9-O10-C11 70° | 0.036 |
| 5 | C2-C3-C4-C5 -52°; C3-C4-C5-O6 119°; C4-C5-C7-O8 -7°; C5-C7-C9-O10 179°; C7-C9-O10-C11 -73° | 0.038 |

### C[C@H]1CN[C@]2(C(=O)OC(=O)O)CCOCC[C@H]12

| conformer | shape | energy above the lowest (eV) |
| --- | --- | --- |
| 1 | N4-C5-C6-O7 142°; C5-C6-O8-C9 -177°; C6-O8-C9-O10 179°; O8-C9-O11-H25 1°; hydrogen bond O11-H···O7 1.66 Å | 0.000 |
| 2 | N4-C5-C6-O7 -21°; C5-C6-O8-C9 176°; C6-O8-C9-O10 -178°; O8-C9-O11-H25 -1°; hydrogen bond O11-H···O7 1.65 Å | 0.016 |
| 3 | N4-C5-C6-O7 128°; C5-C6-O8-C9 -178°; C6-O8-C9-O10 -103°; O8-C9-O11-H25 -180° | 0.131 |
| 4 | N4-C5-C6-O7 22°; C5-C6-O8-C9 -177°; C6-O8-C9-O10 177°; O8-C9-O11-H25 2°; hydrogen bond O11-H···O7 1.66 Å | 0.142 |
| 5 | N4-C5-C6-O7 -144°; C5-C6-O8-C9 176°; C6-O8-C9-O10 -179°; O8-C9-O11-H25 -1°; hydrogen bond O11-H···O7 1.65 Å | 0.154 |